## Bonds broken and formed (computed, isolated molecules, 298.15 K, bond dissociation enthalpies in kJ/mol, ±2 kJ/mol)

C=CC(OC(=O)CCCl)S(C)(=O)=O + C -> CCCCl + C=CC(OC=O)S(C)(=O)=O; broken C-C in C=CC(OC(=O)CCCl)S(C)(=O)=O 394.5, C-H in C 438.0; formed C-C in CCCCl 374.9, C-H in C=CC(OC=O)S(C)(=O)=O 419.3; ΔH 832.5 - 794.2 = 38.3 kJ/mol